Electron affinities of radicals, calculated (gas phase, 298.15 K, ±1.9 kJ/mol)

radical: anion, electron affinity (kJ/mol)
Cc1cncc([NH])c1: Cc1cncc([NH-])c1, 177.9
[CH2]S(=O)(=O)c1cncc(C)c1: [CH2-]S(=O)(=O)c1cncc(C)c1, 245.2
Cc1cncc([S])c1: Cc1cncc([S-])c1, 247.6